Conformers (calculated, isolated molecules, atoms numbered as in the SMILES, hydrogens last, from a machine-learned potential, ±0.4 kJ/mol)

**C=C[C@@H]([SiH3])C[C@H](C=C)[S@](C)=O**

conformer,shape,relative energy (kJ/mol)
1,C1-C2-C3-Si4 110°; C2-C3-C5-C6 59°; C3-C5-C6-C7 -176°; C5-C6-C7-C8 119°; C5-C6-S9-C10 178°,0.00
2,C1-C2-C3-Si4 119°; C2-C3-C5-C6 64°; C3-C5-C6-C7 -170°; C5-C6-C7-C8 -10°; C5-C6-S9-C10 52°,8.16
3,C1-C2-C3-Si4 -92°; C2-C3-C5-C6 84°; C3-C5-C6-C7 -57°; C5-C6-C7-C8 122°; C5-C6-S9-C10 -179°,10.41

**C=C[C@@H]([SiH3])C[C@@H](C=C)c1ccc(N)cc1**

conformer,shape,relative energy (kJ/mol)
1,C1-C2-C3-Si4 106°; C2-C3-C5-C6 65°; C3-C5-C6-C7 65°; C5-C6-C7-C8 -113°; C5-C6-C9-C10 -57°,0.00
2,C1-C2-C3-Si4 -110°; C2-C3-C5-C6 172°; C3-C5-C6-C7 179°; C5-C6-C7-C8 2°; C5-C6-C9-C10 -65°,0.93
3,C1-C2-C3-Si4 106°; C2-C3-C5-C6 174°; C3-C5-C6-C7 179°; C5-C6-C7-C8 2°; C5-C6-C9-C10 114°,2.16
4,C1-C2-C3-Si4 109°; C2-C3-C5-C6 68°; C3-C5-C6-C7 71°; C5-C6-C7-C8 12°; C5-C6-C9-C10 -78°,2.20
5,C1-C2-C3-Si4 98°; C2-C3-C5-C6 69°; C3-C5-C6-C7 -72°; C5-C6-C7-C8 -110°; C5-C6-C9-C10 -92°,7.59

**C=C[C@@H]([SiH3])C[C@H](C=C)c1ccc(N)cc1**

conformer,shape,relative energy (kJ/mol)
1,C1-C2-C3-Si4 108°; C2-C3-C5-C6 62°; C3-C5-C6-C7 -174°; C5-C6-C7-C8 -130°; C5-C6-C9-C10 -123°,0.00
2,C1-C2-C3-Si4 -103°; C2-C3-C5-C6 66°; C3-C5-C6-C7 -178°; C5-C6-C7-C8 -3°; C5-C6-C9-C10 71°,2.40
3,C1-C2-C3-Si4 -110°; C2-C3-C5-C6 172°; C3-C5-C6-C7 -61°; C5-C6-C7-C8 117°; C5-C6-C9-C10 59°,6.92
4,C1-C2-C3-Si4 -108°; C2-C3-C5-C6 160°; C3-C5-C6-C7 -168°; C5-C6-C7-C8 -130°; C5-C6-C9-C10 55°,7.94
5,C1-C2-C3-Si4 104°; C2-C3-C5-C6 174°; C3-C5-C6-C7 -60°; C5-C6-C7-C8 118°; C5-C6-C9-C10 -121°,8.33

**C=C[C@@H]([SiH3])C[C@@H](C=C)c1cccs1**

conformer,shape,relative energy (kJ/mol)
1,C1-C2-C3-Si4 106°; C2-C3-C5-C6 64°; C3-C5-C6-C7 65°; C5-C6-C7-C8 -114°; C5-C6-C9-C10 119°,0.00
2,C1-C2-C3-Si4 -111°; C2-C3-C5-C6 172°; C3-C5-C6-C7 176°; C5-C6-C7-C8 131°; C5-C6-C9-C10 127°,1.67
3,C1-C2-C3-Si4 -104°; C2-C3-C5-C6 67°; C3-C5-C6-C7 67°; C5-C6-C7-C8 -114°; C5-C6-C9-C10 121°,1.95
4,C1-C2-C3-Si4 108°; C2-C3-C5-C6 175°; C3-C5-C6-C7 -180°; C5-C6-C7-C8 1°; C5-C6-C9-C10 115°,3.38
5,C1-C2-C3-Si4 105°; C2-C3-C5-C6 172°; C3-C5-C6-C7 179°; C5-C6-C7-C8 -116°; C5-C6-C9-C10 -55°,5.29